## Computed reaction energies (isolated molecules, 298.15 K, from a machine-learned potential, ±3 kJ/mol)

reaction,heat of reaction (kJ/mol)
C=CCOc1nnns1 + Cl ⇌ ClCCCOc1nnns1,-68.0
C=CCSc1conn1 + O ⇌ CC(O)CSc1conn1,-44.3
C=CCc1nnon1 + O ⇌ CC(O)Cc1nnon1,-60.3
C=CCc1onnc1F + C ⇌ C=CC + Cc1onnc1F,3.6
C=CCc1sncc1C + O ⇌ Cc1cnsc1CC(C)O,-56.7
C=CN(N)c1cnoc1 + Cl ⇌ NN(CCCl)c1cnoc1,-39.9
C=CN(N)c1nnon1 + Cl ⇌ CC(Cl)N(N)c1nnon1,-69.6
C=CN(O)c1nnns1 + Br ⇌ ON(CCBr)c1nnns1,-64.2
C=CN1CCCC1NC + Cl ⇌ CNC1CCCN1C(C)Cl,-72.3
C=CNCc1nncs1 + O ⇌ OCCNCc1nncs1,-17.7
C=COc1cccnc1 + [H][H] ⇌ CCOc1cccnc1,-126.2
C=Cc1[nH]nnc1F + Cl ⇌ Fc1nn[nH]c1CCCl,-56.7